# Geometry of C#C[C@@H]1CC[C@@H]2[C@H](CCO1)C[C@](O)(N(C)C)C[C@H]2OC, C16H27NO3, calculated (isolated molecules, Å, at the energy minimum)

Rotational constants (GHz): 0.604, 0.202, 0.169

47
C16H27NO3
H 3.0962 0.7884 0.0290
N 2.3444 0.9534 2.4133
H 2.4387 2.5257 1.0147
C -2.0349 -2.7363 -0.2897
H 2.0979 -0.2616 4.0998
H -5.3605 -2.3403 -4.5578
H 2.4467 -0.7914 -0.3844
C 0.3003 -0.3137 1.6370
H -1.7197 -0.1725 -3.1630
O 2.3919 -1.3190 1.9612
C 2.1997 0.1696 0.0674
C 2.1717 2.3172 -2.1222
H 0.9793 2.5553 2.0278
C -0.1318 -0.1883 -0.8478
H -0.2136 0.6498 1.7174
C -2.3032 0.0365 -2.2643
H -3.0655 0.7689 -2.5380
H 0.8899 1.0353 3.9779
H -3.5980 -1.0738 -0.9567
C 2.0536 2.3174 2.0094
H 2.5574 1.4140 4.4307
C 1.8129 -0.0939 1.5332
H 0.4671 -1.9228 0.2712
C -3.9403 -1.6903 -2.9155
H -1.0497 1.5905 -1.5908
O -2.0542 -2.2713 -1.6273
C 1.9418 0.7710 3.8035
H -1.3307 -3.5678 -0.2910
C -4.6976 -2.0294 -3.7895
H -1.5416 -2.1848 1.6882
H 3.3428 -1.1715 1.9774
H 0.1006 -0.8672 2.5542
H -3.0209 -3.1279 -0.0148
H 0.7077 1.6932 -0.2192
H 2.5499 2.9908 2.7066
H 3.1421 2.2338 -1.6250
H -2.3417 -0.9046 0.8165
C -1.5873 -1.6885 0.7148
C 1.0511 0.7786 -0.7227
H 1.6198 3.1513 -1.6760
H 2.3373 2.5239 -3.1759
C -0.2182 -1.0827 0.4202
C -3.0126 -1.2506 -1.8652
O 1.4298 1.1221 -2.0461
C -1.3882 0.6303 -1.1961
H 0.1002 -0.8288 -1.7000
H -1.9605 0.8621 -0.2925